## Heats of reaction (computed, isolated molecules, 298.15 K, machine-learned potential, ±0.6 kcal/mol)

reaction	type	heat of reaction (kcal/mol)
CC(C)CC1(O)CC=CCC1 → C=C(O)CC(C)C + C=CC=C (1,3-butadiene)	reverse of the Diels-Alder reaction with 1,3-butadiene	35.2
O=C(O)C1CCCC1=O + [H][H] (hydrogen) → O=C(O)C1CCCC1O	reverse of the loss of hydrogen from the alcohol	-14.7
C#N (hydrogen cyanide) + Cc1cc(Br)no1 → N#Cc1cc(Br)no1 + C (methane)	reverse of the exchange of groups with methane	1.7
CC (ethane) + Cc1cncnn1 → CCc1cncnn1 + C (methane)	reverse of the exchange of groups with methane	-2.6
FC(F)C1(Cl)COC1 + Cl (hydrogen chloride) → FC(F)C1COC1 + ClCl (chlorine)	reverse of the chlorination of a saturated carbon	27.7
CC(Br)CCCCC(=O)O → C=CCCCCC(=O)O + Br (hydrogen bromide)	reverse of the addition of hydrogen bromide to the C=C bond	20.1
COC(O)c1ccnc(S)c1 → O=Cc1ccnc(S)c1 + CO (methanol)	reverse of the addition of methanol to the carbonyl group	10.4